# Calculated conformers of CC[C@@H](N)N([C@@H]1C[C@H](F)CS1)[C@H]1C[C@@H](O)O[C@@]1(C)C(=O)S (gas phase, atoms numbered as in the SMILES, hydrogens last, ±0.1 kcal/mol)

conformer	shape	energy above the lowest (kcal/mol)
1	C1-C2-C3-N4 -41°; C2-C3-N4-H28 -166°; C2-C3-N5-C6 -58°; C3-N5-C6-C7 -144°; C3-N5-C12-C13 -39°	0.00
2	C1-C2-C3-N4 -61°; C2-C3-N4-H28 -53°; C2-C3-N5-C6 79°; C3-N5-C6-C7 42°; C3-N5-C12-C13 118°; hydrogen bond N4-H···O20 2.27 Å	0.56
3	C1-C2-C3-N4 -61°; C2-C3-N4-H28 -161°; C2-C3-N5-C6 73°; C3-N5-C6-C7 50°; C3-N5-C12-C13 120°; hydrogen bond O15-H···O20 2.06 Å	3.24
4	C1-C2-C3-N4 74°; C2-C3-N4-H28 -151°; C2-C3-N5-C6 -145°; C3-N5-C6-C7 78°; C3-N5-C12-C13 97°	3.98
5	C1-C2-C3-N4 170°; C2-C3-N4-H28 -49°; C2-C3-N5-C6 140°; C3-N5-C6-C7 50°; C3-N5-C12-C13 126°	5.40